Computed conformers (gas phase, atoms numbered as in the SMILES, hydrogens last, ±0.4 kJ/mol)

c1cnn(CCC[C@@H]2CO[C@@H]3CCNC[C@H]3C2)c1

conformer: shape, relative energy (kJ/mol)
- 1: N3-N4-C5-C6 62°; N4-C5-C6-C7 62°; C5-C6-C7-C8 -170°; C6-C7-C8-C9 176°; C7 on C8 axial; C12 on C11 equatorial; C15 on C16 equatorial; O10 on C11 equatorial; C17 on C16 equatorial, 0.0
- 2: N3-N4-C5-C6 60°; N4-C5-C6-C7 60°; C5-C6-C7-C8 -179°; C6-C7-C8-C9 -73°; C7 on C8 axial; C12 on C11 equatorial; C15 on C16 equatorial; O10 on C11 equatorial; C17 on C16 equatorial, 2.6
- 3: N3-N4-C5-C6 71°; N4-C5-C6-C7 -179°; C5-C6-C7-C8 -178°; C6-C7-C8-C9 -72°; C7 on C8 axial; C12 on C11 equatorial; C15 on C16 equatorial; O10 on C11 equatorial; C17 on C16 equatorial, 6.8
- 4: N3-N4-C5-C6 107°; N4-C5-C6-C7 -80°; C5-C6-C7-C8 64°; C6-C7-C8-C9 175°; C7 on C8 axial; C12 on C11 equatorial; C15 on C16 equatorial; O10 on C11 equatorial; C17 on C16 equatorial, 7.7
- 5: N3-N4-C5-C6 81°; N4-C5-C6-C7 -176°; C5-C6-C7-C8 -170°; C6-C7-C8-C9 68°; C7 on C8 axial; C12 on C11 equatorial; C15 on C16 equatorial; O10 on C11 equatorial; C17 on C16 equatorial, 14.6

c1cnn(CCC[C@@H]2CO[C@H]3CCNC[C@@H]3C2)c1

- 1: N3-N4-C5-C6 -101°; N4-C5-C6-C7 55°; C5-C6-C7-C8 59°; C6-C7-C8-C9 -179°; C7 on C8 equatorial; C12 on C11 equatorial; C15 on C16 equatorial; O10 on C11 equatorial; C17 on C16 equatorial, 0.0
- 2: N3-N4-C5-C6 114°; N4-C5-C6-C7 -69°; C5-C6-C7-C8 72°; C6-C7-C8-C9 -178°; C7 on C8 equatorial; C12 on C11 equatorial; C15 on C16 equatorial; O10 on C11 equatorial; C17 on C16 equatorial, 2.1
- 3: N3-N4-C5-C6 -76°; N4-C5-C6-C7 179°; C5-C6-C7-C8 -175°; C6-C7-C8-C9 -64°; C7 on C8 equatorial; C12 on C11 equatorial; C15 on C16 equatorial; O10 on C11 equatorial; C17 on C16 equatorial, 3.3
- 4: N3-N4-C5-C6 74°; N4-C5-C6-C7 -173°; C5-C6-C7-C8 -57°; C6-C7-C8-C9 -58°; C7 on C8 equatorial; C12 on C11 equatorial; C15 on C16 equatorial; O10 on C11 equatorial; C17 on C16 equatorial, 4.2
- 5: N3-N4-C5-C6 98°; N4-C5-C6-C7 -62°; C5-C6-C7-C8 176°; C6-C7-C8-C9 60°; C7 on C8 equatorial; C12 on C11 equatorial; C15 on C16 equatorial; O10 on C11 equatorial; C17 on C16 equatorial, 6.7

C(/CCOc1ccccc1)=N/[C@@H]1CCCCS1

- 1: N11-C1-C2-C3 -84°; C1-C2-C3-O4 -176°; C2-C3-O4-C5 180°; C3-O4-C5-C6 -179°; C1-N11-C12-C13 -134°; N11 on C12 axial, 0.0
- 2: N11-C1-C2-C3 147°; C1-C2-C3-O4 66°; C2-C3-O4-C5 180°; C3-O4-C5-C6 -180°; C1-N11-C12-C13 -161°; N11 on C12 equatorial, 4.4
- 3: N11-C1-C2-C3 100°; C1-C2-C3-O4 173°; C2-C3-O4-C5 76°; C3-O4-C5-C6 8°; C1-N11-C12-C13 -154°; N11 on C12 axial, 4.9
- 4: N11-C1-C2-C3 138°; C1-C2-C3-O4 174°; C2-C3-O4-C5 -79°; C3-O4-C5-C6 -2°; C1-N11-C12-C13 -162°; N11 on C12 axial, 6.9
- 5: N11-C1-C2-C3 87°; C1-C2-C3-O4 60°; C2-C3-O4-C5 -85°; C3-O4-C5-C6 144°; C1-N11-C12-C13 -142°; N11 on C12 axial, 11.8

C(/CCOc1ccccc1)=N\[C@@H]1CCCCS1

- 1: N11-C1-C2-C3 -124°; C1-C2-C3-O4 -64°; C2-C3-O4-C5 -179°; C3-O4-C5-C6 178°; C1-N11-C12-C13 -130°; N11 on C12 axial, 0.0
- 2: N11-C1-C2-C3 -120°; C1-C2-C3-O4 -63°; C2-C3-O4-C5 179°; C3-O4-C5-C6 -178°; C1-N11-C12-C13 122°; N11 on C12 equatorial, 3.8
- 3: N11-C1-C2-C3 82°; C1-C2-C3-O4 -178°; C2-C3-O4-C5 78°; C3-O4-C5-C6 -178°; C1-N11-C12-C13 -129°; N11 on C12 axial, 4.9
- 4: N11-C1-C2-C3 112°; C1-C2-C3-O4 176°; C2-C3-O4-C5 178°; C3-O4-C5-C6 3°; C1-N11-C12-C13 125°; N11 on C12 equatorial, 5.5
- 5: N11-C1-C2-C3 105°; C1-C2-C3-O4 177°; C2-C3-O4-C5 -77°; C3-O4-C5-C6 -7°; C1-N11-C12-C13 -126°; N11 on C12 axial, 6.1

O=C(/C=C(/O)Br)CC1CCC1

- 1: O1-C2-C3-C4 0°; C3-C4-O5-H13 -180°; O1-C2-C7-C8 -5°; C2-C7-C8-C9 -70°, 0.0
- 2: O1-C2-C3-C4 4°; C3-C4-O5-H13 -180°; O1-C2-C7-C8 -104°; C2-C7-C8-C9 169°, 1.8
- 3: O1-C2-C3-C4 -2°; C3-C4-O5-H13 179°; O1-C2-C7-C8 2°; C2-C7-C8-C9 74°, 3.3

O=C(/C=C(\O)Br)CC1CCC1

- 1: O1-C2-C3-C4 0°; C3-C4-O5-H13 0°; O1-C2-C7-C8 5°; C2-C7-C8-C9 174°; hydrogen bond O5-H···O1 1.59 Å, 0.0
- 2: O1-C2-C3-C4 0°; C3-C4-O5-H13 0°; O1-C2-C7-C8 -99°; C2-C7-C8-C9 64°; hydrogen bond O5-H···O1 1.56 Å, 0.1
- 3: O1-C2-C3-C4 0°; C3-C4-O5-H13 0°; O1-C2-C7-C8 83°; C2-C7-C8-C9 -58°; hydrogen bond O5-H···O1 1.56 Å, 3.1
- 4: O1-C2-C3-C4 0°; C3-C4-O5-H13 0°; O1-C2-C7-C8 -3°; C2-C7-C8-C9 -173°; hydrogen bond O5-H···O1 1.58 Å, 3.2
- 5: O1-C2-C3-C4 1°; C3-C4-O5-H13 0°; O1-C2-C7-C8 43°; C2-C7-C8-C9 -177°; hydrogen bond O5-H···O1 1.55 Å, 3.4